Geometry, calculated (isolated molecules, Å, at the energy minimum)

16
C7H8O
C 1.4389 -1.4657 -2.3033
H -0.4107 -0.0029 2.8784
C -0.2290 0.3613 1.8730
H -1.1404 -1.1910 0.7463
H -1.6591 1.4067 -0.7306
H 1.0415 1.5275 0.6619
C 0.6759 -1.0370 -1.3147
H 1.4857 1.4255 2.4559
H -2.2235 0.0868 1.2073
C -1.0621 0.5300 -0.5177
C 0.8220 1.1479 1.6502
C -0.2255 0.0966 -1.4706
O 2.1118 -1.8395 -3.1723
C -1.2156 -0.1023 0.8320
H 0.7855 -1.5589 -0.3755
H -0.1955 0.6149 -2.4203
SMILES: C=CC/C=C\C=C=O

14
C6H6O2
H -0.6023 -2.0917 -2.0501
O 0.8395 2.0147 3.9967
H -1.3511 0.4846 2.3964
H -1.1472 -0.5631 -2.7206
O 1.6268 -0.0098 -1.4967
C -0.2714 -0.1410 -0.0947
H 0.3853 -1.2721 -3.2870
C 0.2916 1.4446 3.1530
H 1.3310 0.8421 0.7890
C 0.4794 -0.3850 -1.3454
H -1.2915 -0.4981 -0.0269
C -0.3375 0.7921 2.1864
C 0.3083 0.5101 0.9276
C -0.2609 -1.1273 -2.4277
SMILES: CC(=O)/C=C/C=C=O

14
C6H6O2
O 3.9677 -0.3928 1.9647
H -2.6659 1.0664 -0.8709
C 1.9143 -0.1120 0.6010
C -2.1291 0.2845 -1.4090
H -2.6556 -0.6530 -1.2276
H 2.0375 0.1157 -0.4474
C 3.0070 -0.2633 1.3339
C -0.5706 -0.1195 0.5349
C 0.6052 -0.2499 1.1860
H 0.5702 -0.4783 2.2443
C -0.7143 0.1881 -0.8971
H -2.1216 0.5054 -2.4712
H -1.4829 -0.2501 1.1007
O 0.2382 0.3590 -1.6422
SMILES: CC(=O)/C=C\C=C=O

17
C7H8O2
H 0.7717 -1.4430 -0.8595
H -1.5219 0.6196 -0.8599
C -0.6609 0.1634 -1.3506
H -0.3341 2.9866 -0.7246
C 0.3750 1.2261 -1.6846
C -0.2115 -2.1978 2.9589
H 0.6005 1.9317 0.3259
H -0.9775 -0.2917 -2.2882
H 1.4318 2.9163 -0.9114
H 1.0138 -2.6527 1.3898
C -0.4198 -1.0533 0.8249
C 0.5424 2.3380 -0.6835
H -1.2352 -0.4651 1.2312
C 0.1957 -2.0267 1.7144
O 1.0438 1.1529 -2.6908
O -0.5708 -2.3447 4.0526
C -0.0430 -0.8597 -0.4447
SMILES: CC(=O)C/C=C/C=C=O